Conformers, computed (isolated molecules, atoms numbered as in the SMILES, hydrogens last, ±0.1 kcal/mol)

O=C(O)/C=C/C=C/C=C/O:

| conformer | shape | ΔE (kcal/mol) |
| --- | --- | --- |
| 1 | O1-C2-O3-H11 0°; O1-C2-C4-C5 0°; C4-C5-C6-C7 -180°; C6-C7-C8-C9 -180°; C8-C9-O10-H18 0° | 0.00 |
| 2 | O1-C2-O3-H11 0°; O1-C2-C4-C5 0°; C4-C5-C6-C7 -180°; C6-C7-C8-C9 -180°; C8-C9-O10-H18 -180° | 0.86 |
| 3 | O1-C2-O3-H11 0°; O1-C2-C4-C5 180°; C4-C5-C6-C7 180°; C6-C7-C8-C9 -180°; C8-C9-O10-H18 179° | 1.27 |
| 4 | O1-C2-O3-H11 0°; O1-C2-C4-C5 1°; C4-C5-C6-C7 -19°; C6-C7-C8-C9 178°; C8-C9-O10-H18 0° | 3.29 |
| 5 | O1-C2-O3-H11 0°; O1-C2-C4-C5 0°; C4-C5-C6-C7 -180°; C6-C7-C8-C9 -28°; C8-C9-O10-H18 -2° | 3.30 |

18
O=C(O)/C=C/C=C/C=C/O conformer 1, 0.00 kcal/mol
O 2.982 2.276 -1.560
C 1.950 2.202 -2.181
O 1.768 2.846 -3.357
C 0.757 1.437 -1.796
C 0.749 0.729 -0.654
C -0.369 -0.048 -0.188
C -0.337 -0.744 0.967
C -1.430 -1.534 1.473
C -1.340 -2.207 2.631
O -2.305 -2.975 3.186
H 2.592 3.316 -3.531
H -0.096 1.470 -2.459
H 1.646 0.746 -0.043
H -1.265 -0.063 -0.800
H 0.569 -0.714 1.564
H -2.345 -1.580 0.892
H -0.448 -2.188 3.241
H -3.079 -2.970 2.616

18
O=C(O)/C=C/C=C/C=C/O conformer 2, 0.86 kcal/mol
O -2.878 2.006 2.051
C -1.735 2.235 2.366
O -1.419 3.114 3.344
C -0.533 1.631 1.776
C -0.648 0.733 0.783
C 0.466 0.088 0.139
C 0.306 -0.805 -0.861
C 1.388 -1.471 -1.537
C 1.166 -2.342 -2.530
O 2.191 -2.967 -3.165
H -2.260 3.453 3.675
H 0.426 1.936 2.170
H -1.647 0.480 0.445
H 1.464 0.340 0.479
H -0.703 -1.041 -1.185
H 2.408 -1.262 -1.239
H 0.165 -2.584 -2.866
H 1.842 -3.545 -3.844

18
O=C(O)/C=C/C=C/C=C/O conformer 3, 1.27 kcal/mol
O 1.218 -4.269 -2.000
C 1.048 -3.457 -1.121
O 1.306 -3.745 0.177
C 0.555 -2.095 -1.339
C 0.371 -1.201 -0.350
C -0.115 0.138 -0.564
C -0.293 1.015 0.446
C -0.777 2.361 0.280
C -0.929 3.187 1.323
O -1.384 4.457 1.160
H 1.618 -4.657 0.180
H 0.344 -1.852 -2.371
H 0.597 -1.496 0.668
H -0.344 0.437 -1.580
H -0.058 0.695 1.457
H -1.023 2.716 -0.713
H -0.695 2.878 2.334
H -1.438 4.888 2.013

18
O=C(O)/C=C/C=C/C=C/O conformer 4, 3.29 kcal/mol
O -0.805 -2.463 3.357
C -0.333 -1.367 3.178
O 0.003 -0.550 4.202
C -0.045 -0.742 1.879
C -0.321 -1.404 0.744
C -0.117 -0.913 -0.608
C 0.024 0.386 -0.941
C 0.234 0.857 -2.287
C 0.336 2.163 -2.573
O 0.535 2.700 -3.799
H -0.217 -1.033 5.009
H 0.403 0.241 1.892
H -0.724 -2.405 0.852
H -0.106 -1.655 -1.397
H -0.039 1.142 -0.165
H 0.310 0.122 -3.082
H 0.265 2.928 -1.813
H 0.596 1.993 -4.447

O=C(O)/C=C/C=C\C=C\O:

| conformer | shape | ΔE (kcal/mol) |
| --- | --- | --- |
| 1 | O1-C2-O3-H11 0°; O1-C2-C4-C5 0°; C4-C5-C6-C7 180°; C6-C7-C8-C9 180°; C8-C9-O10-H18 0° | 0.00 |
| 2 | O1-C2-O3-H11 0°; O1-C2-C4-C5 180°; C4-C5-C6-C7 180°; C6-C7-C8-C9 -180°; C8-C9-O10-H18 0° | 0.56 |
| 3 | O1-C2-O3-H11 0°; O1-C2-C4-C5 0°; C4-C5-C6-C7 180°; C6-C7-C8-C9 -180°; C8-C9-O10-H18 180° | 1.17 |
| 4 | O1-C2-O3-H11 0°; O1-C2-C4-C5 180°; C4-C5-C6-C7 -180°; C6-C7-C8-C9 180°; C8-C9-O10-H18 180° | 1.52 |
| 5 | O1-C2-O3-H11 0°; O1-C2-C4-C5 1°; C4-C5-C6-C7 35°; C6-C7-C8-C9 -177°; C8-C9-O10-H18 0° | 3.57 |

18
O=C(O)/C=C/C=C\C=C\O conformer 1, 0.00 kcal/mol
O -3.295 -0.940 0.156
C -2.625 -1.936 0.023
O -3.172 -3.170 -0.046
C -1.160 -1.988 -0.082
C -0.442 -0.853 -0.037
C 0.996 -0.813 -0.134
C 1.746 0.312 -0.095
C 1.268 1.667 0.049
C 2.126 2.698 0.073
O 1.803 4.005 0.203
H -4.125 -3.042 0.030
H -0.699 -2.958 -0.196
H -0.993 0.072 0.079
H 1.504 -1.762 -0.247
H 2.821 0.200 -0.179
H 0.205 1.857 0.140
H 3.194 2.560 -0.014
H 0.849 4.090 0.278

18
O=C(O)/C=C/C=C\C=C\O conformer 2, 0.56 kcal/mol
O -4.184 -1.355 1.204
C -3.048 -1.265 0.805
O -2.384 -2.325 0.287
C -2.261 -0.028 0.829
C -0.996 0.059 0.381
C -0.232 1.282 0.413
C 1.040 1.418 -0.022
C 1.873 0.387 -0.595
C 3.128 0.651 -0.989
O 3.996 -0.229 -1.537
H -3.005 -3.062 0.330
H -2.780 0.827 1.240
H -0.537 -0.836 -0.018
H -0.730 2.153 0.821
H 1.497 2.397 0.062
H 1.483 -0.618 -0.713
H 3.567 1.634 -0.896
H 3.573 -1.090 -1.603

18
O=C(O)/C=C/C=C\C=C\O conformer 3, 1.17 kcal/mol
O 0.433 3.178 1.448
C 0.960 2.360 2.164
O 1.589 2.704 3.310
C 1.012 0.910 1.933
C 0.440 0.380 0.838
C 0.448 -1.030 0.539
C -0.117 -1.595 -0.552
C -0.822 -0.912 -1.609
C -1.338 -1.594 -2.640
O -2.006 -0.967 -3.641
H 1.505 3.663 3.379
H 1.522 0.303 2.668
H -0.048 1.066 0.157
H 0.948 -1.676 1.250
H -0.038 -2.671 -0.654
H -0.947 0.162 -1.587
H -1.244 -2.671 -2.717
H -2.296 -1.611 -4.287

18
O=C(O)/C=C/C=C\C=C\O conformer 4, 1.52 kcal/mol
O -3.150 -2.099 2.677
C -2.506 -1.323 2.013
O -2.899 -0.041 1.828
C -1.248 -1.659 1.339
C -0.542 -0.784 0.601
C 0.697 -1.128 -0.054
C 1.440 -0.283 -0.804
C 1.146 1.100 -1.094
C 1.974 1.832 -1.850
O 1.711 3.134 -2.132
H -3.727 0.048 2.314
H -0.919 -2.679 1.481
H -0.926 0.222 0.497
H 1.049 -2.144 0.075
H 2.354 -0.672 -1.238
H 0.252 1.569 -0.707
H 2.884 1.417 -2.266
H 2.410 3.490 -2.681

NCNC(=O)c1cccc(CN)c1:

| conformer | shape | ΔE (kcal/mol) |
| --- | --- | --- |
| 1 | H14-N1-C2-N3 62°; N1-C2-N3-C4 -71°; C2-N3-C4-O5 3°; N3-C4-C6-C7 -22°; C9-C10-C11-N12 -46° | 0.00 |
| 2 | H14-N1-C2-N3 -61°; N1-C2-N3-C4 67°; C2-N3-C4-O5 4°; N3-C4-C6-C7 157°; C9-C10-C11-N12 -44° | 0.22 |
| 3 | H14-N1-C2-N3 -58°; N1-C2-N3-C4 -67°; C2-N3-C4-O5 -3°; N3-C4-C6-C7 -160°; C9-C10-C11-N12 85° | 0.44 |
| 4 | H14-N1-C2-N3 170°; N1-C2-N3-C4 72°; C2-N3-C4-O5 8°; N3-C4-C6-C7 162°; C9-C10-C11-N12 -144° | 0.78 |
| 5 | H14-N1-C2-N3 160°; N1-C2-N3-C4 167°; C2-N3-C4-O5 -5°; N3-C4-C6-C7 -158°; C9-C10-C11-N12 -88° | 2.28 |

CO[C@H](Cl)CN:

| conformer | shape | ΔE (kcal/mol) |
| --- | --- | --- |
| 1 | C1-O2-C3-Cl4 -69°; O2-C3-C5-N6 57°; C3-C5-N6-H13 -56° | 0.00 |
| 2 | C1-O2-C3-Cl4 -73°; O2-C3-C5-N6 -65°; C3-C5-N6-H13 69° | 0.34 |
| 3 | C1-O2-C3-Cl4 -70°; O2-C3-C5-N6 -176°; C3-C5-N6-H13 171° | 0.63 |
| 4 | C1-O2-C3-Cl4 -69°; O2-C3-C5-N6 -179°; C3-C5-N6-H13 -57° | 0.64 |
| 5 | C1-O2-C3-Cl4 66°; O2-C3-C5-N6 -56°; C3-C5-N6-H13 51° | 2.55 |

14
CO[C@H](Cl)CN conformer 1, 0.00 kcal/mol
C -0.665 -1.807 0.966
O -0.632 -0.679 0.107
C 0.593 -0.066 0.032
Cl 1.015 0.756 1.609
C 0.561 0.972 -1.076
N -0.466 1.984 -0.956
H -1.649 -2.251 0.859
H 0.099 -2.531 0.675
H -0.504 -1.507 2.001
H 1.400 -0.790 -0.105
H 0.409 0.425 -2.007
H 1.538 1.450 -1.125
H -1.371 1.539 -0.881
H -0.329 2.507 -0.100

14
CO[C@H](Cl)CN conformer 2, 0.34 kcal/mol
C 1.816 -0.591 -1.006
O 0.426 -0.450 -0.755
C 0.119 -0.262 0.571
Cl 0.337 -1.799 1.520
C -1.322 0.171 0.671
N -1.448 1.473 0.029
H 2.362 0.275 -0.625
H 1.934 -0.652 -2.083
H 2.200 -1.498 -0.540
H 0.790 0.456 1.042
H -1.940 -0.620 0.236
H -1.581 0.266 1.723
H -1.325 1.374 -0.970
H -2.368 1.856 0.186

14
CO[C@H](Cl)CN conformer 3, 0.63 kcal/mol
C 0.707 0.160 -2.262
O -0.120 -0.359 -1.231
C 0.183 0.120 0.016
Cl 1.789 -0.539 0.598
C -0.893 -0.312 0.981
N -0.648 0.264 2.293
H 0.310 -0.218 -3.197
H 0.677 1.251 -2.263
H 1.735 -0.175 -2.133
H 0.330 1.201 0.029
H -0.949 -1.404 0.954
H -1.832 0.084 0.595
H -1.442 0.106 2.897
H 0.152 -0.181 2.723

14
CO[C@H](Cl)CN conformer 4, 0.64 kcal/mol
C -0.221 -0.631 2.235
O 0.563 -0.388 1.078
C -0.160 -0.034 -0.030
Cl -1.145 -1.442 -0.654
C 0.802 0.413 -1.116
N 0.201 0.847 -2.358
H -0.844 0.237 2.465
H 0.475 -0.808 3.048
H -0.855 -1.506 2.092
H -0.916 0.722 0.198
H 1.387 1.231 -0.696
H 1.485 -0.413 -1.309
H -0.384 0.115 -2.738
H -0.387 1.657 -2.214

NC(=O)/C=C/[C@H](C=O)C(=O)O:

| conformer | shape | ΔE (kcal/mol) |
| --- | --- | --- |
| 1 | H12-N1-C2-O3 177°; N1-C2-C4-C5 179°; C4-C5-C6-C7 86°; C5-C6-C7-O8 108°; C5-C6-C9-O10 68° | 0.00 |
| 2 | H12-N1-C2-O3 -174°; N1-C2-C4-C5 -180°; C4-C5-C6-C7 -112°; C5-C6-C7-O8 110°; C5-C6-C9-O10 67° | 0.31 |
| 3 | H12-N1-C2-O3 160°; N1-C2-C4-C5 -25°; C4-C5-C6-C7 -116°; C5-C6-C7-O8 -2°; C5-C6-C9-O10 15° | 1.10 |
| 4 | H12-N1-C2-O3 5°; N1-C2-C4-C5 179°; C4-C5-C6-C7 16°; C5-C6-C7-O8 20°; C5-C6-C9-O10 111° | 1.41 |
| 5 | H12-N1-C2-O3 159°; N1-C2-C4-C5 -25°; C4-C5-C6-C7 -130°; C5-C6-C7-O8 10°; C5-C6-C9-O10 96° | 1.47 |

18
NC(=O)/C=C/[C@H](C=O)C(=O)O conformer 1, 0.00 kcal/mol
N 1.598 0.708 -2.872
C 1.742 0.771 -1.522
O 2.747 1.201 -0.989
C 0.561 0.275 -0.758
C 0.601 0.277 0.574
C -0.488 -0.239 1.483
C -0.254 -1.742 1.644
O 0.148 -2.237 2.661
C -1.859 -0.019 0.898
O -2.285 -0.584 -0.078
O -2.566 0.881 1.596
H 0.786 0.308 -3.299
H 2.369 0.992 -3.447
H -0.311 -0.071 -1.298
H 1.508 0.621 1.055
H -0.417 0.225 2.462
H -0.459 -2.332 0.736
H -3.422 0.963 1.156

18
NC(=O)/C=C/[C@H](C=O)C(=O)O conformer 2, 0.31 kcal/mol
N -2.841 1.736 -1.370
C -2.252 1.067 -0.343
O -2.794 0.910 0.734
C -0.885 0.555 -0.645
C -0.212 -0.121 0.285
C 1.157 -0.695 0.058
C 1.043 -2.218 0.060
O 1.184 -2.877 -0.936
C 2.061 -0.282 1.198
O 1.929 -0.660 2.331
O 3.029 0.556 0.798
H -2.420 1.789 -2.276
H -3.783 2.056 -1.246
H -0.456 0.742 -1.622
H -0.676 -0.286 1.251
H 1.565 -0.380 -0.898
H 0.805 -2.668 1.037
H 3.547 0.775 1.585

18
NC(=O)/C=C/[C@H](C=O)C(=O)O conformer 3, 1.10 kcal/mol
N 2.570 0.650 -1.739
C 1.917 -0.537 -1.891
O 2.382 -1.469 -2.520
C 0.604 -0.660 -1.203
C 0.247 0.039 -0.127
C -1.076 -0.132 0.542
C -1.926 1.136 0.457
O -1.539 2.152 -0.058
C -0.933 -0.491 2.008
O 0.069 -0.381 2.657
O -2.107 -0.921 2.512
H 2.057 1.474 -1.486
H 3.408 0.768 -2.280
H -0.039 -1.427 -1.617
H 0.916 0.765 0.316
H -1.664 -0.925 0.073
H -2.928 1.058 0.907
H -1.958 -1.098 3.450

18
NC(=O)/C=C/[C@H](C=O)C(=O)O conformer 4, 1.41 kcal/mol
N 0.167 2.835 2.004
C 0.331 1.488 1.916
O 0.511 0.786 2.893
C 0.251 0.954 0.525
C 0.413 -0.354 0.333
C 0.324 -1.086 -0.977
C 0.386 -0.274 -2.259
O 0.831 0.841 -2.346
C -0.943 -1.919 -0.989
O -1.899 -1.696 -1.683
O -0.879 -2.932 -0.112
H 0.272 3.266 2.903
H 0.116 3.411 1.186
H 0.085 1.638 -0.293
H 0.585 -0.970 1.208
H 1.160 -1.794 -1.026
H 0.019 -0.811 -3.148
H -1.734 -3.381 -0.138

B(CC1CC1)c1ccncc1:

| conformer | shape | ΔE (kcal/mol) |
| --- | --- | --- |
| 1 | C6-B1-C2-C3 -103°; B1-C2-C3-C4 151°; C2-B1-C6-C7 -4° | 0.00 |
| 2 | C6-B1-C2-C3 180°; B1-C2-C3-C4 -35°; C2-B1-C6-C7 180° | 0.08 |
| 3 | C6-B1-C2-C3 -178°; B1-C2-C3-C4 86°; C2-B1-C6-C7 179° | 0.13 |
| 4 | C6-B1-C2-C3 -88°; B1-C2-C3-C4 -79°; C2-B1-C6-C7 178° | 0.21 |